# Computed electron affinities of radicals (gas phase, 298.15 K, machine-learned potential, ±2 kJ/mol)

radical                            anion                               electron affinity (kJ/mol)
[CH2]S(=O)(=O)c1nc2ccc(C)cc2[nH]1  [CH2-]S(=O)(=O)c1nc2ccc(C)cc2[nH]1  264.7
Cc1ccc2c(c1)[N]C(S(C)(=O)=O)=N2    Cc1ccc2nc(S(C)(=O)=O)[n-]c2c1       366.2